## Enthalpies of isomers, calculated (gas phase, 298.15 K, ±0.01 eV)

### C6H8O3S

isomer: relative enthalpy (eV)
C[S@@](=O)/C=C/C(C=O)C=O: 0.038
C[S@@](=O)/C=C\C(C=O)C=O: 0.000

### C11H16F3NOS2

CC(=O)N[C@@H]1CCC[C@@H]2[C@@H](S)SC[C@@]21C(F)(F)F: 0.067
CC(=O)N[C@@H]1CCC[C@@H]2[C@H](S)SC[C@]21C(F)(F)F: 0.155
CC(=O)N[C@@H]1CCC[C@@H]2[C@H](S)SC[C@@]21C(F)(F)F: 0.047
CC(=O)N[C@@H]1CCC[C@@H]2[C@@H](S)SC[C@]21C(F)(F)F: 0.000

### C8H9ClO

CC#C/C=C/C(=O)CCCl: 0.000
CC#C/C=C\C(=O)CCCl: 0.030

### C3H6ClNO3

N[C@@H](O)C(=O)OCCl: 0.229
O=C(O)N(Cl)CCO: 0.940
NCOC(=O)[C@@H](O)Cl: 0.084
CON[C@@H](Cl)C(=O)O: 1.805
CON(CCl)C(=O)O: 1.556
N[C@@H](Cl)C(=O)OCO: 0.000